Computed positions (Å) and forces (eV/Å, ±0.009), a distorted molecule. Atoms in the order of the SMILES, hydrogens last

C=CO[C@@H](C=C)/C=C\OC

Energy above the relaxed shape: 8.287 eV

atom x y z Fx Fy Fz
C1 -1.467 -0.911 1.619 4.969 2.130 21.149
C2 -0.524 -0.100 2.500 -3.482 -2.372 -15.849
O3 0.190 0.889 1.750 1.200 -0.165 8.763
C4 0.199 0.979 0.513 0.001 -0.746 -11.491
C5 0.766 2.326 -0.210 -0.038 2.211 9.018
C6 1.185 3.418 0.737 -4.675 -14.050 2.398
C7 1.063 -0.147 -0.337 -1.280 0.579 3.259
C8 0.474 -1.095 -1.093 5.138 -1.334 -1.461
O9 -0.713 -1.064 -1.696 0.479 0.529 1.512
C10 -1.078 -2.292 -2.302 6.138 -1.027 2.042
H11 -1.547 -0.910 0.764 -1.024 0.051 -15.106
H12 -1.897 -1.616 2.312 -0.753 -0.359 -0.608
H13 -0.445 0.128 3.394 0.452 1.189 8.483
H14 -0.780 0.653 0.090 -0.044 1.374 -0.058
H15 0.741 2.467 -1.223 -0.260 -0.003 -2.333
H16 1.341 3.018 1.835 -0.506 1.542 -2.366
H17 1.529 4.141 0.315 4.106 8.714 -3.978
H18 2.004 -0.270 0.230 -0.189 -0.454 -1.196
H19 1.367 -1.886 -1.592 -2.925 1.767 1.313
H20 -1.817 -1.901 -2.752 -6.945 0.611 -2.853
H21 -0.930 -3.161 -1.651 -1.272 0.304 -0.040
H22 -0.391 -2.422 -3.112 0.913 -0.489 -0.595